Computed reaction enthalpies from bond strengths (isolated molecules, 298.15 K, bond dissociation enthalpies in kcal/mol, ±0.5 kcal/mol)

O=C(O)c1ccoc1 + F (hydrogen fluoride) -> O=C(O)F + c1ccoc1 (furan); broken C-C in O=C(O)c1ccoc1 114.1, F-H in F (hydrogen fluoride) 136.3; formed C-F in O=C(O)F 121.6, C-H in c1ccoc1 (furan) 120.0; ΔH 250.4 - 241.6 = 8.8 kcal/mol

CC(=O)c1ccc(N)cc1 + OO (hydrogen peroxide) -> Nc1ccc(C(=O)O)cc1 + CO (methanol); broken C-C in CC(=O)c1ccc(N)cc1 84.3, O-O in OO (hydrogen peroxide) 50.1; formed C-O in Nc1ccc(C(=O)O)cc1 109.1, C-O in CO (methanol) 91.8; ΔH 134.4 - 200.9 = -66.5 kcal/mol

COC(=O)CC(=O)C=CCCO + OO (hydrogen peroxide) -> O=C(O)CC(=O)C=CCCO + COO (methyl hydroperoxide); broken C-O in COC(=O)CC(=O)C=CCCO 101.4, O-O in OO (hydrogen peroxide) 50.1; formed C-O in O=C(O)CC(=O)C=CCCO 109.7, O-O in COO (methyl hydroperoxide) 44.1; ΔH 151.5 - 153.8 = -2.3 kcal/mol

COCC1CC1=O + [H][H] (hydrogen) -> CO (methanol) + CC1CC1=O; broken O-C in COCC1CC1=O 82.3, H-H in [H][H] (hydrogen) 104.1; formed O-H in CO (methanol) 104.7, C-H in CC1CC1=O 98.4; ΔH 186.4 - 203.1 = -16.7 kcal/mol

Cc1ccc(C(C#N)CCF)cc1 + CCl (chloromethane) -> C (methane) + Cc1ccc(C(C#N)CCF)cc1Cl; broken H-C in Cc1ccc(C(C#N)CCF)cc1 112.9, C-Cl in CCl (chloromethane) 83.6; formed H-C in C (methane) 104.7, C-Cl in Cc1ccc(C(C#N)CCF)cc1Cl 97.5; ΔH 196.5 - 202.2 = -5.7 kcal/mol